## Electron affinities of radicals, calculated (isolated molecules, 298.15 K, ±0.5 kcal/mol)

radical: anion | electron affinity (kcal/mol)
CC(C)(C)CC=CC(=O)[CH]Cc1ccccc1: CC(C)(C)CC=CC(=O)[CH-]Cc1ccccc1 | 49.1
[CH2]C(=O)Oc1cccc(CCl)c1: [CH2-]C(=O)Oc1cccc(CCl)c1 | 53.6
[CH2]C(=O)NC1CCCCC1F: [CH2-]C(=O)NC1CCCCC1F | 37.9
CC(=O)[N]C1CCCCC1F: CC(=O)[N-]C1CCCCC1F | 64.0
O=C([C]1CC1)[N+](=O)[O-]: O=C([C-]1CC1)[N+](=O)[O-] | 64.6
C=C(C)CC(=N)[O]: C=C(C)CC(=N)[O-] | 68.0
O=C(OCCl)[C](O)Cc1ccccc1: O=C(OCCl)[C-](O)Cc1ccccc1 | 41.7
[O]C(Cc1ccccc1)C(=O)OCCl: O=C(OCCl)C([O-])Cc1ccccc1 | 64.7
[O]C(=O)N1CC1: O=C([O-])N1CC1 | 78.9